Conformers of C=C/C=C(/C=O)C(=O)COC (calculated, isolated molecules, atoms numbered as in the SMILES, hydrogens last, machine-learned potential, ±0.004 eV)

{"conformer": "1", "shape": "C1-C2-C3-C4 179°; C3-C4-C5-O6 -173°; C3-C4-C7-O8 40°; C4-C7-C9-O10 36°; C7-C9-O10-C11 -158°", "relative_energy_ev": 0.000}
{"conformer": "2", "shape": "C1-C2-C3-C4 -178°; C3-C4-C5-O6 172°; C3-C4-C7-O8 -45°; C4-C7-C9-O10 -37°; C7-C9-O10-C11 -72°", "relative_energy_ev": 0.028}
{"conformer": "3", "shape": "C1-C2-C3-C4 180°; C3-C4-C5-O6 179°; C3-C4-C7-O8 35°; C4-C7-C9-O10 168°; C7-C9-O10-C11 80°", "relative_energy_ev": 0.048}
{"conformer": "4", "shape": "C1-C2-C3-C4 -179°; C3-C4-C5-O6 -179°; C3-C4-C7-O8 -30°; C4-C7-C9-O10 -171°; C7-C9-O10-C11 73°", "relative_energy_ev": 0.057}
{"conformer": "5", "shape": "C1-C2-C3-C4 178°; C3-C4-C5-O6 6°; C3-C4-C7-O8 31°; C4-C7-C9-O10 32°; C7-C9-O10-C11 72°", "relative_energy_ev": 0.077}